Computed electron affinities of radicals (gas phase, 298.15 K, ±3 kJ/mol)

| radical | anion | electron affinity (kJ/mol) |
| --- | --- | --- |
| COC[CH]C(=O)OCc1ccc(C(F)(F)F)cc1 | COC[CH-]C(=O)OCc1ccc(C(F)(F)F)cc1 | 231 |